Computed bonds broken and formed (isolated molecules, 298.15 K, bond dissociation enthalpies in kcal/mol, ±0.6 kcal/mol)

O=C(CO)C(O)c1ccncc1 + OO → Oc1ccncc1 + O=C(CO)C(O)O: ΔH -60.8 kcal/mol
  broken: C-C in O=C(CO)C(O)c1ccncc1 83.3, O-O in OO 50.1
  formed: C-O in Oc1ccncc1 112.4, C-O in O=C(CO)C(O)O 81.8

CC(=O)OOC(=O)CC(C)C + OO → CC(=O)OOC(=O)CC(C)(C)O + O: ΔH -69.4 kcal/mol
  broken: C-H in CC(=O)OOC(=O)CC(C)C 96.7, O-O in OO 50.1
  formed: C-O in CC(=O)OOC(=O)CC(C)(C)O 97.6, H-O in O 118.6